Calculated positions (Å) and forces (meV/Å, ±9), distorted molecules. Atoms in the order of the SMILES, hydrogens last

**OC[C@@H](S)Cc1ccc(C(F)(F)F)cc1**

Energy above the relaxed shape: 1510 meV

26
positions, forces
O -2.524 -1.267 -1.721 -7260 -241 836
C -1.500 -0.756 -2.289 6884 771 -4161
C -0.338 -1.714 -2.045 1842 -869 2097
S 1.243 -1.191 -2.811 -403 168 107
C -0.127 -2.048 -0.432 -2665 2930 -2163
C 0.145 -0.741 0.322 1173 -2490 -580
C -0.833 0.106 0.741 -3093 -644 -80
C -0.555 1.210 1.491 -2186 1840 1628
C 0.742 1.539 1.880 -1449 -390 -1283
C 1.042 2.747 2.641 -1950 1885 -301
F 1.389 2.491 3.867 165 -259 1605
F 1.992 3.471 2.114 1313 497 -730
F -0.052 3.618 2.671 817 -1157 299
C 1.736 0.757 1.391 1828 -1987 -543
C 1.448 -0.439 0.655 137 2259 683
H -3.302 -0.785 -2.154 1124 -1391 1431
H -1.159 0.228 -1.959 -293 332 222
H -1.454 -0.734 -3.433 -839 292 1105
H -0.448 -2.706 -2.513 -527 443 38
H 1.425 -0.050 -2.127 -75 -76 1
H 0.597 -2.778 -0.352 1773 -1220 310
H -1.094 -2.480 -0.155 161 152 263
H -1.917 -0.193 0.560 1549 625 136
H -1.456 1.808 1.878 1695 -790 -664
H 2.783 0.995 1.626 -485 -134 -189
H 2.234 -1.028 0.264 765 -545 -66

**CC(=O)N/C=N\C(=O)Cc1ccc(Cl)cc1**

Energy above the relaxed shape: 2216 meV

27
positions, forces
C 1.427 0.461 -4.710 602 -626 425
C 0.932 1.355 -3.626 -300 5369 -2301
O 0.973 2.624 -3.689 656 -3256 3
N 0.189 0.809 -2.664 -855 -3153 2720
C -0.291 1.497 -1.589 -503 2001 -845
N -0.965 0.995 -0.607 1251 3624 -628
C -1.120 -0.311 -0.546 -3008 -99 5762
O -0.866 -1.148 -1.307 1874 -4038 -4611
C -1.800 -0.711 0.779 -2736 74 346
C -0.843 -0.635 1.991 -3541 -4512 -5876
C -0.717 0.450 2.636 894 8276 4927
C 0.175 0.561 3.742 -209 -1662 -1979
C 0.959 -0.600 3.964 -639 4015 2194
Cl 2.028 -0.457 5.293 800 -284 581
C 0.746 -1.752 3.358 -683 -4283 -1922
C -0.229 -1.780 2.307 2563 -4400 588
H 2.163 -0.203 -4.226 -28 119 -525
H 0.613 -0.187 -5.046 58 149 -27
H 1.864 1.010 -5.555 -196 -147 589
H 0.048 -0.231 -2.500 279 1195 -669
H -0.183 2.616 -1.698 69 -1402 352
H -2.336 -1.726 0.688 1423 1201 49
H -2.726 -0.012 0.912 1853 -787 -39
H -1.309 1.383 2.382 704 -1370 175
H 0.291 1.444 4.337 41 164 37
H 1.274 -2.691 3.722 -717 1392 -764
H -0.409 -2.791 1.707 344 2443 1439

**N#C/C=N\OC(=O)C[SiH3]**

Energy above the relaxed shape: 276 meV

15
positions, forces
N -3.152 2.109 0.027 2619 688 -219
C -2.017 2.433 -0.071 -3528 -807 320
C -0.698 2.893 -0.207 2594 -1769 422
N 0.367 2.126 -0.021 -2104 1566 -183
O -0.069 0.885 0.359 1469 -1092 -34
C 1.069 0.016 0.564 -1501 -529 523
O 2.193 0.365 0.589 339 449 -272
C 0.533 -1.371 0.796 318 213 1299
Si 0.373 -2.340 -0.769 829 717 -1144
H -0.474 3.886 -0.455 43 1113 -384
H 1.256 -1.903 1.465 -574 481 -539
H -0.443 -1.309 1.309 388 -23 -265
H -0.552 -1.663 -1.681 -163 89 -77
H 1.714 -2.395 -1.435 -351 -27 226
H -0.091 -3.653 -0.506 -378 -1070 327

**N#C[C@@H](C=O)COc1ccccc1**

Energy above the relaxed shape: 398 meV

22
positions, forces
N -2.315 -1.717 3.024 28 31 38
C -1.366 -1.960 2.411 -40 -240 -305
C -0.188 -2.308 1.617 1112 588 721
C -0.442 -3.236 0.485 -7426 599 1241
O 0.311 -3.758 -0.203 4192 -1833 -2516
C 0.499 -1.073 1.048 64 228 136
O -0.445 -0.459 0.200 20 -60 27
C -0.064 0.693 -0.432 -4 14 -7
C 1.203 1.253 -0.331 3 -3 4
C 1.481 2.433 -1.020 -24 16 -13
C 0.512 3.047 -1.799 20 -21 13
C -0.754 2.471 -1.892 4 -30 21
C -1.046 1.300 -1.213 -11 25 -18
H 0.525 -2.834 2.255 85 164 189
H -1.619 -3.442 0.291 1921 480 499
H 0.801 -0.397 1.851 11 24 -23
H 1.378 -1.398 0.489 31 8 -4
H 1.975 0.792 0.267 5 -3 4
H 2.467 2.869 -0.939 -1 -3 -2
H 0.736 3.960 -2.328 2 6 -3
H -1.519 2.938 -2.496 -6 8 -6
H -2.023 0.842 -1.270 14 1 3